**Vibrations (calculated, isolated molecules, harmonic)**

**C[Si](C)(C)O/N=C\c1cc(/N=N/C2CCCC2)ccc1[N+](=O)[O-], C15H22N4O3Si**

Harmonic vibrations (cm^-1): 10, 21, 23, 28, 53, 60, 68, 74, 94, 110, 122, 133, 138, 152, 154, 181, 195, 198, 200, 222, 247, 255, 263, 290, 303, 321, 362, 406, 426, 450, 503, 513, 525, 551, 577, 620, 642, 649, 681, 682, 693, 702, 706, 719, 756, 771, 773, 785, 834, 846, 861, 868, 874, 875, 878, 879, 889, 921, 926, 932, 938, 956, 981, 984, 991, 1027, 1032, 1051, 1103, 1109, 1153, 1164, 1198, 1222, 1241, 1258, 1262, 1281, 1289, 1293, 1297, 1314, 1319, 1325, 1335, 1348, 1350, 1358, 1376, 1402, 1433, 1452, 1459, 1461, 1465, 1466, 1479, 1485, 1489, 1498, 1516, 1516, 1569, 1591, 1632, 1655, 1667, 3030, 3031, 3032, 3044, 3049, 3052, 3054, 3073, 3105, 3107, 3113, 3114, 3114, 3116, 3120, 3122, 3123, 3125, 3183, 3206, 3210, 3226
Zero-point energy: 9.803 eV
Entropy at 298.15 K (vibrations below 60 cm^-1 counted as 60): 706.7 J/(mol K)
Rotational constants (GHz): 0.480, 0.099, 0.090

**OB(O)c1ccnc2cccnc12, C8H7BN2O2**

Harmonic vibrations (cm^-1): 74, 105, 178, 180, 206, 304, 354, 405, 472, 473, 496, 514, 554, 573, 576, 652, 685, 701, 806, 840, 841, 856, 872, 895, 976, 1001, 1002, 1007, 1036, 1048, 1076, 1140, 1169, 1230, 1246, 1270, 1308, 1383, 1397, 1416, 1435, 1460, 1508, 1539, 1610, 1632, 1645, 3167, 3173, 3201, 3201, 3216, 3528, 3860
Zero-point energy: 4.060 eV
Entropy at 298.15 K (vibrations below 60 cm^-1 counted as 60): 406.7 J/(mol K)
Rotational constants (GHz): 1.339, 0.735, 0.474

**O[C@H](COc1ccccc1)[C@@H](O)[SiH3], C9H14O3Si**

Harmonic vibrations (cm^-1): 34, 39, 72, 93, 128, 153, 161, 234, 241, 254, 265, 366, 407, 419, 442, 458, 494, 515, 549, 603, 622, 645, 702, 716, 765, 782, 832, 840, 899, 909, 937, 956, 966, 972, 979, 998, 1014, 1045, 1080, 1095, 1104, 1114, 1132, 1171, 1195, 1208, 1245, 1274, 1280, 1320, 1334, 1359, 1373, 1393, 1402, 1458, 1492, 1510, 1535, 1639, 1653, 2246, 2261, 2278, 2986, 3019, 3023, 3088, 3185, 3192, 3204, 3212, 3219, 3782, 3805
Zero-point energy: 5.850 eV
Entropy at 298.15 K (vibrations below 60 cm^-1 counted as 60): 487.6 J/(mol K)
Rotational constants (GHz): 1.546, 0.300, 0.273

**COC(=O)NC(=O)NCCl, C4H7ClN2O3**

Harmonic vibrations (cm^-1): 40, 60, 94, 106, 145, 162, 185, 277, 320, 381, 418, 459, 602, 667, 694, 715, 766, 775, 795, 882, 992, 1047, 1114, 1189, 1190, 1228, 1262, 1277, 1300, 1346, 1470, 1484, 1499, 1510, 1528, 1590, 1788, 1801, 3073, 3130, 3160, 3189, 3206, 3540, 3639
Zero-point energy: 3.477 eV
Entropy at 298.15 K (vibrations below 60 cm^-1 counted as 60): 433.7 J/(mol K)
Rotational constants (GHz): 2.498, 0.510, 0.455

**OCC=C=Cc1ccco1, C8H8O2**

Harmonic vibrations (cm^-1): 41, 59, 64, 125, 180, 290, 321, 342, 456, 459, 558, 607, 660, 741, 746, 768, 818, 880, 890, 900, 925, 962, 1027, 1062, 1065, 1107, 1128, 1166, 1202, 1219, 1266, 1310, 1366, 1406, 1420, 1479, 1513, 1532, 1624, 2014, 3042, 3107, 3147, 3166, 3259, 3270, 3295, 3838
Zero-point energy: 3.832 eV
Entropy at 298.15 K (vibrations below 60 cm^-1 counted as 60): 411.5 J/(mol K)
Rotational constants (GHz): 5.046, 0.500, 0.471

**O=C(O)Cc1ccc(Cl)o1, C6H5ClO3**

Harmonic vibrations (cm^-1): 30, 34, 132, 169, 226, 260, 353, 391, 510, 516, 615, 633, 637, 661, 765, 806, 870, 901, 964, 971, 987, 1032, 1142, 1185, 1209, 1234, 1239, 1319, 1369, 1444, 1465, 1571, 1654, 1827, 3050, 3084, 3280, 3297, 3773
Zero-point energy: 2.827 eV
Entropy at 298.15 K (vibrations below 60 cm^-1 counted as 60): 400.2 J/(mol K)
Rotational constants (GHz): 4.177, 0.492, 0.441